## Reaction enthalpies from bond strengths (computed, isolated molecules, 298.15 K, bond dissociation enthalpies in kcal/mol, ±0.5 kcal/mol)

CCc1cccnc1Br + C -> CCCc1cccnc1Br + [H][H]
Broken: C-H in CCc1cccnc1Br 102.2, C-H in C 104.7
Formed: C-C in CCCc1cccnc1Br 90.5, H-H in [H][H] 104.1
ΔH = 206.9 - 194.6 = 12.3 kcal/mol

C#CCC(=O)COC + ClCl -> C#CCCl + COCC(=O)Cl
Broken: C-C in C#CCC(=O)COC 71.1, Cl-Cl in ClCl 57.8
Formed: C-Cl in C#CCCl 69.6, C-Cl in COCC(=O)Cl 84.0
ΔH = 128.9 - 153.6 = -24.7 kcal/mol

NC(CBr)CC=O + C -> CCBr + NCCC=O
Broken: C-C in NC(CBr)CC=O 83.0, C-H in C 104.7
Formed: C-C in CCBr 90.3, C-H in NCCC=O 92.0
ΔH = 187.7 - 182.3 = 5.4 kcal/mol

CC=CC(=O)CCCO + Cl -> OCCl + CC=CC(=O)CC
Broken: C-C in CC=CC(=O)CCCO 87.6, Cl-H in Cl 103.0
Formed: C-Cl in OCCl 83.2, C-H in CC=CC(=O)CC 101.5
ΔH = 190.6 - 184.7 = 5.9 kcal/mol

COC(=O)c1ccc2nc(C(F)(F)F)[nH]c2c1 + Cl -> COC(=O)Cl + FC(F)(F)c1nc2ccccc2[nH]1
Broken: C-C in COC(=O)c1ccc2nc(C(F)(F)F)[nH]c2c1 108.6, Cl-H in Cl 103.0
Formed: C-Cl in COC(=O)Cl 86.0, C-H in FC(F)(F)c1nc2ccccc2[nH]1 113.3
ΔH = 211.6 - 199.3 = 12.3 kcal/mol